**Isomers (computed, gas phase, 298.15 K, machine-learned potential, ±1.9 kJ/mol)**

C7H12O2

{"isomer": "C=C[C@@H](CO)C[C@@H]1CO1", "delta_h_relative_to_the_lowest_isomer_listed_kj_per_mol": 119.9}
{"isomer": "C#CCCC(CO)CO", "delta_h_relative_to_the_lowest_isomer_listed_kj_per_mol": 123.1}
{"isomer": "C#C[C@@H](CO)CCCO", "delta_h_relative_to_the_lowest_isomer_listed_kj_per_mol": 129.8}
{"isomer": "C=C(C)C[C@@H](C=O)CO", "delta_h_relative_to_the_lowest_isomer_listed_kj_per_mol": 16.1}
{"isomer": "C#C[C@@H](CO)CCOC", "delta_h_relative_to_the_lowest_isomer_listed_kj_per_mol": 165.3}
{"isomer": "C=C[C@@H](CO)CC(C)=O", "delta_h_relative_to_the_lowest_isomer_listed_kj_per_mol": 0.0}

C8H7NO2

{"isomer": "O=Cc1ccc(/C=N/O)cc1", "delta_h_relative_to_the_lowest_isomer_listed_kj_per_mol": 149.6}
{"isomer": "O=C1OC[C@@H]1c1ccncc1", "delta_h_relative_to_the_lowest_isomer_listed_kj_per_mol": 46.8}
{"isomer": "CC(=O)c1cncc(C=O)c1", "delta_h_relative_to_the_lowest_isomer_listed_kj_per_mol": 22.9}
{"isomer": "C=Cc1ccncc1C(=O)O", "delta_h_relative_to_the_lowest_isomer_listed_kj_per_mol": 0.0}